**Computed bond dissociation enthalpies (gas phase, 298.15 K, machine-learned potential, ±2 kJ/mol)**

**CS(=O)(=O)C1=CC1C=O**

bond	radicals formed	bond dissociation enthalpy (kJ/mol)
C-H	CS(=O)(=O)C1=[C]C1C=O + [H]	468.9
C-H	[CH2]S(=O)(=O)C1=CC1C=O + [H]	438.0
C-H	CS(=O)(=O)C1=C[C]1C=O + [H]	389.4
C-H	CS(=O)(=O)C1=CC1[C]=O + [H]	378.3
C-C	CS(=O)(=O)C1=C[CH]1 + [CH]=O	329.7
C-S	C[S](=O)=O + O=CC1[C]=C1	315.4
C-S	[CH3] + O=CC1C=C1[S](=O)=O	312.3

**FC1CCN(S)CC1**

bond	radicals formed	bond dissociation enthalpy (kJ/mol)
C-F	[F] + SN1CC[CH]CC1	482.4
C-H	FC1[CH]CN(S)CC1 + [H]	424.7
C-H	F[C]1CCN(S)CC1 + [H]	414.0
C-H	FC1C[CH]N(S)CC1 + [H]	393.8
S-H	FC1CCN([S])CC1 + [H]	294.6
N-S	FC1CC[N]CC1 + [SH]	263.9